Geometry (computed, gas phase, Å, at the energy minimum)

CCO[C@H]1c2cnccc2NCC[C@H]1F, C11H15FN2O

30
CCO[C@H]1c2cnccc2NCC[C@H]1F C11H15FN2O
H 0.367 -3.596 1.890
C -0.575 -3.055 1.825
C 1.891 -0.085 -0.865
H 1.878 0.667 -1.655
H -1.394 -3.768 1.905
H 0.729 0.608 1.719
C 2.437 0.493 0.426
H -1.495 3.609 -0.299
H -1.607 -1.759 0.447
H -0.635 -2.363 2.663
C -1.526 2.590 -0.662
C -0.662 -2.305 0.519
C 1.394 1.294 1.192
H 3.303 1.110 0.189
H 0.366 -1.355 -1.587
H -3.421 2.832 -1.618
H -0.606 -2.993 -0.333
N -2.723 0.914 -1.893
C -0.471 1.713 -0.372
C -0.570 0.404 -0.879
H 0.463 3.097 0.719
C -2.605 2.154 -1.404
N 0.618 2.182 0.332
H -1.789 -0.903 -2.044
H 2.768 -0.338 1.048
O 0.430 -1.403 0.464
C 0.494 -0.665 -0.745
F 2.759 -1.090 -1.287
C -1.710 0.095 -1.625
H 1.891 1.918 1.932

Rotational constants (GHz): 0.768, 0.512, 0.404

CC(C)c1ccc(/C=N\[C@H]2CCO2)c([Si](C)(C)C)c1, C16H25NOSi

44
CC(C)c1ccc(/C=N\[C@H]2CCO2)c([Si](C)(C)C)c1 C16H25NOSi
C 0.823 -0.867 1.228
C -2.398 3.906 -2.708
H 2.189 -0.604 3.364
H -3.449 3.890 -2.992
N -1.917 0.876 -2.368
C -1.468 3.023 -3.542
C -0.785 0.093 -0.277
H 3.278 1.499 4.096
H -2.218 -3.139 -1.263
C 2.647 1.477 3.206
H -2.083 -0.982 -1.654
C 0.046 -0.994 0.071
H 0.731 -3.093 -3.302
C -1.344 -3.615 -0.819
C -0.064 1.305 1.690
H 2.136 2.438 3.135
C 0.775 0.474 4.550
H 1.487 -1.674 1.514
H 1.400 0.471 5.443
H 3.287 1.370 2.332
Si 0.207 -2.577 -0.947
C -0.838 1.226 0.540
H -0.130 2.191 2.308
H 1.759 -4.477 -0.866
H -1.505 2.039 0.286
C 0.582 -2.174 -2.732
H -1.193 -4.568 -1.329
H 1.448 -3.901 0.767
H -1.938 2.480 -4.356
H 0.220 1.413 4.534
C -1.635 -0.004 -1.486
C 1.627 -3.580 -0.259
H -0.554 3.504 -3.879
O -2.163 3.098 -1.529
H -0.217 -1.609 -3.211
C 1.636 0.336 3.295
H 2.564 -3.023 -0.284
H -1.576 -3.828 0.226
H -0.316 2.145 -1.834
H 0.056 -0.340 4.627
C -1.319 2.187 -2.266
H 1.497 -1.583 -2.806
H -2.071 4.933 -2.550
C 0.785 0.260 2.049

Rotational constants (GHz): 0.350, 0.250, 0.162